**Effects of one substituent, calculated (gas phase, 298.15 K, ±0.5 kcal/mol)**

Bond dissociation enthalpy

substituent,molecule,product,bond dissociation enthalpy (kcal/mol)
trimethylsilyl,C[Si](C)(C)C(O)(O)CC1CO1,C[Si](C)(C)[C](O)CC1CO1 + [OH],91.4
H,OC(O)CC1CO1,[OH] + O[CH]CC1CO1,98.4
chloromethyl,OC(O)(CCl)CC1CO1,[OH] + O[C](CCl)CC1CO1,99.4
dimethylamino,CN(C)C(O)(O)CC1CO1,CN(C)[C](O)CC1CO1 + [OH],99.7
amino,NC(O)(O)CC1CO1,N[C](O)CC1CO1 + [OH],100.0
allyl,C=CCC(O)(O)CC1CO1,C=CC[C](O)CC1CO1 + [OH],100.6
fluoro,OC(O)(F)CC1CO1,[OH] + O[C](F)CC1CO1,107.8

substituent,molecule,product,bond dissociation enthalpy (kcal/mol)
4-cyanophenyl,CS(=O)(=O)COCc1ccc(C#N)cc1,CS(=O)(=O)CO[CH]c1ccc(C#N)cc1 + [H],86.2
formyl,CS(=O)(=O)COCC=O,CS(=O)(=O)CO[CH]C=O + [H],86.5
methoxycarbonyl,COC(=O)COCS(C)(=O)=O,COC(=O)[CH]OCS(C)(=O)=O + [H],91.6
hydroxymethyl,CS(=O)(=O)COCCO,CS(=O)(=O)CO[CH]CO + [H],96.4
aminomethyl,CS(=O)(=O)COCCN,CS(=O)(=O)CO[CH]CN + [H],96.5
hydroxy,CS(=O)(=O)COCO,CS(=O)(=O)CO[CH]O + [H],96.9
tert-butyl,CC(C)(C)COCS(C)(=O)=O,CC(C)(C)[CH]OCS(C)(=O)=O + [H],97.3
fluoro,CS(=O)(=O)COCF,CS(=O)(=O)CO[CH]F + [H],101.7

Loss of water

substituent,molecule,product,reaction enthalpy (kcal/mol)
dimethylphosphino,CP(C)CC(CO)C1CC1,C=C(CP(C)C)C1CC1 + O,6.3
isopropenyl,C=C(C)CC(CO)C1CC1,C=C(C)CC(=C)C1CC1 + O,7.0
H,CC(CO)C1CC1,C=C(C)C1CC1 + O,7.3
difluoromethyl,OCC(CC(F)F)C1CC1,C=C(CC(F)F)C1CC1 + O,7.6
4-pyridyl,OCC(Cc1ccncc1)C1CC1,C=C(Cc1ccncc1)C1CC1 + O,7.7
hydroxy,OCC(CO)C1CC1,C=C(CO)C1CC1 + O,8.5
methoxy,COCC(CO)C1CC1,C=C(COC)C1CC1 + O,9.6